Bonds broken and formed (calculated, isolated molecules, 298.15 K, bond dissociation enthalpies in kcal/mol, machine-learned potential, ±0.5 kcal/mol)

CC(Br)CCC(C)(C)C + S -> CC(C)(C)CCC(Br)CS + [H][H]
Broken: C-H in CC(Br)CCC(C)(C)C 99.8, S-H in S 90.9
Formed: C-S in CC(C)(C)CCC(Br)CS 72.7, H-H in [H][H] 104.1
ΔH = 190.7 - 176.8 = 13.9 kcal/mol